Geometry and vibrations, calculated (isolated molecules, Å, at the energy minimum)

CC(=O)Cc1cccc(OC(F)(F)F)c1, C10H9F3O2

Frequencies (harmonic, cm-1): 19, 23, 38, 61, 90, 97, 127, 227, 234, 262, 344, 366, 392, 453, 469, 490, 510, 541, 565, 627, 643, 644, 697, 718, 783, 800, 824, 878, 899, 907, 933, 983, 1000, 1019, 1029, 1047, 1106, 1160, 1174, 1183, 1210, 1252, 1260, 1279, 1303, 1307, 1322, 1341, 1396, 1471, 1479, 1483, 1488, 1525, 1639, 1656, 1776, 3042, 3061, 3112, 3126, 3166, 3186, 3199, 3204, 3221
Zero-point energy: 4.765 eV
Entropy at 298.15 K (vibrations below 60 cm^-1 counted as 60): 497.7 J/(mol K)
Rotational constants (GHz): 1.361, 0.286, 0.260

24
C10H9F3O2
H -2.0381 3.3261 1.5441
O -0.2720 3.8514 -0.1961
C 0.1476 0.7284 -1.6446
C 0.9478 1.9031 0.4312
C 0.5688 -3.6874 0.4951
H -0.5763 -0.3317 -3.3605
C -0.1892 2.9071 0.5560
C 0.2700 -0.5284 0.4009
C -0.2124 -1.6344 -0.2810
C -0.3380 -0.3907 -2.3086
H 1.7497 2.3786 -0.1297
H 1.3136 1.6326 1.4221
C -1.2035 2.6387 1.6349
C 0.4583 0.6684 -0.2849
F 0.1650 -4.7335 1.1900
H -1.5537 1.6082 1.5736
F 1.6447 -3.1721 1.0926
H 0.4968 -0.6114 1.4547
O -0.4546 -2.8136 0.4359
H -0.9050 -2.4710 -2.1206
C -0.5249 -1.5893 -1.6273
F 0.9559 -4.1027 -0.7111
H -0.7302 2.7628 2.6100
H 0.2797 1.6609 -2.1768

CC(=O)Cc1cccc([Si](C)(C)C)c1, C12H18OSi

Frequencies (harmonic, cm-1): 15, 25, 41, 70, 89, 110, 124, 157, 173, 182, 185, 190, 199, 227, 253, 258, 340, 374, 384, 436, 473, 515, 552, 630, 635, 677, 696, 703, 704, 720, 767, 768, 792, 824, 851, 863, 866, 896, 898, 925, 934, 998, 1013, 1027, 1048, 1109, 1139, 1164, 1196, 1231, 1265, 1286, 1289, 1290, 1296, 1318, 1353, 1395, 1439, 1457, 1459, 1461, 1470, 1471, 1471, 1478, 1480, 1487, 1516, 1621, 1638, 1772, 3026, 3027, 3027, 3041, 3054, 3108, 3109, 3111, 3112, 3112, 3113, 3114, 3118, 3141, 3164, 3167, 3174, 3195
Zero-point energy: 7.257 eV
Entropy at 298.15 K (vibrations below 60 cm^-1 counted as 60): 553.5 J/(mol K)
Rotational constants (GHz): 0.924, 0.362, 0.303

32
C12H18OSi
H -4.2928 1.1333 -1.3982
H -0.1598 1.8774 -2.1650
C 0.4679 -0.5464 -0.0564
H 3.2251 -1.7602 1.5342
H -0.9948 -1.1741 3.4490
Si -1.9358 0.4287 -1.2237
C 0.7562 -1.2693 2.2145
C -1.3935 -0.4936 1.4517
C 3.4525 -0.0254 0.2882
C 2.7508 -1.3211 0.6554
H -2.5378 -0.4233 -3.4713
C 3.7633 0.9133 1.4237
C -0.5839 -0.9956 2.4648
H -1.1448 2.7668 -1.0062
H 1.3866 -1.6589 3.0038
C 1.2937 -1.0505 0.9480
H -3.6840 1.4353 0.2267
C -1.1803 2.0320 -1.8114
C -0.8830 -0.2572 0.1696
H -2.4339 -0.2841 1.6655
H 2.8799 1.0555 2.0462
H -4.1374 -0.2008 -0.2588
H 2.8557 -2.0048 -0.1852
C -1.9597 -0.8030 -2.6273
H -1.7569 2.4586 -2.6338
H 4.5367 0.4700 2.0527
H 0.9030 -0.3731 -1.0360
H 4.1109 1.8656 1.0362
H -2.4031 -1.7477 -2.3111
O 3.7197 0.2399 -0.8629
C -3.6709 0.7242 -0.6004
H -0.9495 -1.0117 -2.9826